Proton affinities (calculated, isolated molecules, 298.15 K, ±0.5 kcal/mol):

COC=CC=CC=O

ion formed: atom | proton affinity (kcal/mol)
COC=CC=CC=[OH+]: O | 215.5
C[OH+]C=CC=CC=O: O | 178.2

COC=CC=CN

COC=CC=C[NH3+]: N | 220.3

COC=CC=COC(C)=O

COC=CC=COC(C)=[OH+]: O | 200.9
C[OH+]C=CC=COC(C)=O: O | 199.8
COC=CC=C[OH+]C(C)=O: O | 181.5

COC=CC=C[SiH3]

C[OH+]C=CC=C[SiH3]: O | 184.7

COC=CC=Cc1ccc([N+](=O)[O-])cc1

C[OH+]C=CC=Cc1ccc([N+](=O)[O-])cc1: O | 184.5

COCC=CC=CCCO

C[OH+]CC=CC=CCCO: O | 212.6